**Computed dissociation curves (isolated molecules, molecules kept rigid in the shapes that they have in contact, zero with the same shapes far apart, from a machine-learned potential, ±0.1 kcal/mol)**

[C-]#[N+]CCCO and F (hydrogen fluoride), O···H

distance (Å): interaction energy (kcal/mol)
- 1.27: -0.7
- 1.47: -8.7
- 1.67: -10.2
- 1.87: -9.5
- 2.07: -8.0
- 2.37: -5.7
- 2.67: -3.9
- 3.17: -2.1
- 3.67: -1.1
- 4.67: -0.3
- 5.67: -0.1
- 7.67: 0.0

Sc1ccco1 and C1CCOC1 (tetrahydrofuran), C···O

- 2.82: -1.3
- 3.02: -3.5
- 3.22: -4.0
- 3.42: -3.7
- 3.62: -3.2
- 3.92: -2.4
- 4.22: -1.8
- 4.72: -1.1
- 5.22: -0.7
- 6.22: -0.3
- 7.22: -0.2
- 9.22: -0.1